## Computed reaction enthalpies from bond strengths (isolated molecules, 298.15 K, bond dissociation enthalpies in kcal/mol, machine-learned potential, ±0.5 kcal/mol)

CC(N)(O)[N+](=O)[O-] + C -> CN + CC(O)[N+](=O)[O-]; broken N-C in CC(N)(O)[N+](=O)[O-] 79.8, C-H in C 104.7; formed N-C in CN 84.2, C-H in CC(O)[N+](=O)[O-] 84.4; ΔH 184.5 - 168.6 = 15.9 kcal/mol